## Reaction enthalpies from bond strengths, computed (gas phase, 298.15 K, bond dissociation enthalpies in kcal/mol, ±0.6 kcal/mol)

CC(=O)Oc1cc2cccc(C=O)c2[nH]1 + hydrogen bromide, Br → CC(=O)Oc1cc2cccc(Br)c2[nH]1 + formaldehyde, C=O
Broken: C-C in CC(=O)Oc1cc2cccc(C=O)c2[nH]1 104.6, Br-H in hydrogen bromide, Br 87.2
Formed: C-Br in CC(=O)Oc1cc2cccc(Br)c2[nH]1 84.3, C-H in formaldehyde, C=O 88.1
ΔH = 191.8 - 172.4 = 19.4 kcal/mol